Distorted molecules: calculated positions (Å) and forces (kcal/mol/Å, ±0.2); atoms in the order of the SMILES, hydrogens last

**O=C(O)[C@@H]1C=C[C@@H](Oc2ccccc2)C=C1**

Energy above the relaxed shape: 8.3 kcal/mol

atom x y z Fx Fy Fz
O1 -3.155 2.912 -2.228 0.4 0.4 -0.2
C2 -2.134 3.297 -1.726 -0.2 -0.6 0.4
O3 -1.395 4.300 -2.245 0.4 0.1 0.3
C4 -1.508 2.758 -0.453 -0.9 0.2 0.0
C5 -0.121 2.252 -0.724 1.6 -0.2 -1.0
C6 0.246 0.989 -0.516 -1.2 1.7 -3.6
C7 -0.684 -0.065 0.004 -23.2 23.4 -17.2
O8 -0.226 -0.604 1.181 81.2 -82.3 17.0
C9 0.830 -1.650 0.988 -33.5 34.0 15.4
C10 1.303 -2.237 2.164 -8.4 8.9 -3.1
C11 2.272 -3.224 2.106 1.7 -1.9 -0.3
C12 2.785 -3.643 0.879 -1.5 1.2 1.7
C13 2.313 -3.056 -0.284 0.5 -0.3 0.3
C14 1.340 -2.057 -0.242 -7.8 7.3 1.3
C15 -2.012 0.482 0.413 -8.6 9.1 -13.2
C16 -2.392 1.737 0.188 -1.6 -0.4 0.6
H17 -1.849 4.583 -3.049 -0.4 0.2 -0.6
H18 -1.421 3.629 0.208 0.0 -0.1 -0.2
H19 0.595 2.971 -1.099 -0.2 0.3 0.4
H20 1.267 0.688 -0.707 0.5 0.4 0.1
H21 -0.850 -0.835 -0.758 0.8 -2.1 0.5
H22 0.893 -1.904 3.106 0.1 -0.1 0.8
H23 2.628 -3.672 3.024 -0.4 0.4 -0.5
H24 3.540 -4.414 0.835 0.1 0.0 0.0
H25 2.702 -3.365 -1.244 -0.2 0.2 -0.1
H26 1.003 -1.616 -1.168 0.0 -0.1 0.1
H27 -2.681 -0.216 0.896 0.6 -0.5 0.1
H28 -3.385 2.058 0.470 0.2 0.8 0.9

**OCC/C=C/C=N/Br**

Energy above the relaxed shape: 115.3 kcal/mol

atom x y z Fx Fy Fz
O1 0.533 -2.222 1.004 -226.9 -306.4 45.8
C2 -0.876 -1.817 1.427 192.7 156.2 26.5
C3 -1.403 -0.953 0.381 11.8 86.5 -60.4
C4 -0.643 0.507 0.000 -12.0 -35.9 176.0
C5 0.187 0.477 -0.951 111.8 136.8 -62.7
C6 1.191 1.787 -1.240 -61.7 -53.2 18.1
N7 1.849 1.910 -2.348 -81.9 -93.8 51.1
Br8 2.850 3.273 -2.407 72.1 98.4 -13.3
H9 0.941 -1.540 0.926 176.1 297.8 -33.7
H10 -0.555 -1.093 2.464 -37.4 -46.0 -61.6
H11 -1.368 -2.594 1.726 -66.1 -105.6 30.9
H12 -2.279 -0.481 0.674 -56.7 -2.5 12.1
H13 -1.473 -1.337 -0.649 -6.1 -14.0 17.0
H14 -0.327 1.280 0.917 -35.0 -42.6 -52.0
H15 0.169 -0.098 -1.761 -0.6 -67.6 -67.9
H16 1.054 2.506 -0.374 19.9 -8.1 -26.1

**COC(CN)(C[Si](C)(C)C)OC**

Energy above the relaxed shape: 7.5 kcal/mol

atom x y z Fx Fy Fz
C1 -0.227 -2.709 2.284 -0.6 2.6 3.4
O2 -0.193 -1.311 2.047 12.1 -8.3 -12.4
C3 0.023 -0.970 0.640 -119.0 64.9 47.7
C4 -1.218 -1.488 -0.154 16.1 -5.1 -3.9
N5 -2.553 -1.119 0.283 8.1 1.6 2.6
C6 -0.028 0.595 0.716 15.9 -12.5 -8.2
Si7 0.076 1.556 -0.907 -0.3 1.2 3.2
C8 1.258 0.789 -2.133 0.1 0.2 -0.1
C9 0.668 3.272 -0.460 0.9 0.4 -1.0
C10 -1.618 1.708 -1.690 0.0 -0.4 -0.6
O11 1.082 -1.501 0.106 61.8 -32.2 -25.4
C12 2.311 -1.162 0.721 11.9 -0.6 0.4
H13 -1.192 -3.144 2.015 0.0 -0.5 -0.2
H14 0.558 -3.225 1.732 0.7 -1.5 0.2
H15 -0.068 -2.841 3.351 0.3 -1.7 0.6
H16 -1.076 -1.169 -1.185 -1.9 -0.9 -2.1
H17 -1.128 -2.573 -0.157 -2.4 -1.9 -1.8
H18 -2.723 -0.136 0.115 0.4 0.0 0.2
H19 -2.638 -1.259 1.282 0.5 0.1 0.0
H20 0.803 0.900 1.356 0.0 2.7 0.0
H21 -0.923 0.937 1.242 -0.2 -7.6 -0.3
H22 0.964 -0.226 -2.395 -0.1 -0.4 -0.4
H23 1.282 1.387 -3.046 0.2 -0.3 0.1
H24 2.274 0.745 -1.737 0.1 0.2 -0.2
H25 1.665 3.242 -0.018 -0.6 0.0 -0.3
H26 0.714 3.914 -1.342 0.1 0.4 0.1
H27 -0.001 3.743 0.261 -0.2 0.1 0.2
H28 -2.033 0.749 -2.002 0.1 0.2 0.0
H29 -2.327 2.175 -1.003 0.0 0.0 0.1
H30 -1.561 2.341 -2.577 -0.2 0.2 -0.2
H31 3.054 -1.842 0.314 -0.6 0.6 0.1
H32 2.608 -0.136 0.493 -1.8 -1.1 -0.6
H33 2.259 -1.283 1.804 -1.6 -0.2 -1.2

**C[Si](C)(C)C1=C[C@H]1N**

Energy above the relaxed shape: 185.5 kcal/mol

atom x y z Fx Fy Fz
C1 -1.524 -1.181 1.849 97.6 -63.6 -329.8
Si2 -0.060 -0.072 0.848 -118.7 43.2 147.0
C3 1.419 0.124 1.741 -19.4 -117.0 225.4
C4 -0.704 1.653 0.638 -85.8 8.2 -12.1
C5 0.175 -0.634 -0.655 52.1 -155.8 -276.3
C6 0.168 -1.721 -1.666 57.2 211.6 88.8
C7 0.899 -0.371 -2.107 -364.6 -35.2 42.2
N8 0.238 0.497 -3.204 24.1 21.3 61.2
H9 -1.647 -0.716 2.549 -56.0 188.6 326.7
H10 -2.311 -1.152 1.191 -44.9 -3.4 -32.9
H11 -1.032 -2.029 1.816 41.8 -103.0 17.3
H12 1.347 0.609 2.932 -0.2 -24.9 -84.9
H13 2.136 -0.880 2.029 -59.7 38.2 -12.3
H14 2.167 0.464 1.297 139.4 102.1 -95.8
H15 -1.222 2.237 1.403 26.1 -3.8 26.6
H16 -1.758 1.551 0.156 38.9 -6.7 -11.6
H17 -0.146 2.354 0.055 10.9 5.5 -11.9
H18 -0.305 -2.511 -2.079 -31.3 -57.7 -19.4
H19 1.771 -0.376 -2.241 293.3 -3.2 -31.0
H20 -0.819 0.509 -3.026 50.1 13.0 -2.9
H21 0.742 1.482 -3.033 -51.1 -57.5 -14.3